# Geometry and vibrations of C(#CC1(Oc2ccccn2)CCCC1)[C@@H]1CCC[C@H]2CC[C@H]21, C20H25NO (computed, gas phase, Å, at the energy minimum)

Frequencies (harmonic, cm-1): 13, 20, 34, 46, 65, 76, 93, 105, 134, 161, 171, 195, 245, 273, 308, 313, 321, 344, 355, 407, 420, 442, 468, 492, 512, 531, 565, 572, 624, 634, 638, 678, 693, 729, 748, 770, 792, 796, 802, 818, 847, 870, 878, 880, 900, 905, 931, 934, 950, 960, 970, 975, 976, 998, 1004, 1005, 1007, 1020, 1045, 1062, 1065, 1071, 1085, 1090, 1120, 1125, 1154, 1158, 1164, 1168, 1182, 1202, 1215, 1228, 1236, 1252, 1260, 1263, 1266, 1270, 1285, 1286, 1292, 1313, 1319, 1321, 1328, 1334, 1339, 1342, 1354, 1369, 1374, 1388, 1394, 1404, 1465, 1482, 1484, 1489, 1493, 1496, 1498, 1501, 1509, 1512, 1522, 1619, 1645, 2304, 3015, 3024, 3031, 3034, 3054, 3055, 3057, 3063, 3064, 3066, 3067, 3076, 3079, 3082, 3087, 3102, 3109, 3120, 3125, 3132, 3156, 3168, 3191, 3214, 3219
Zero-point energy: 257.2 kcal/mol
Entropy at 298.15 K (vibrations below 60 cm^-1 counted as 60): 601.3 J/(mol K)
Rotational constants (GHz): 0.391, 0.216, 0.160

47
C(#CC1(Oc2ccccn2)CCCC1)[C@@H]1CCC[C@H]2CC[C@H]21
H -4.64 -2.90 -0.07
H 1.11 -2.26 1.19
C -1.69 3.47 1.39
H 0.74 4.24 1.48
C 0.41 2.17 -1.16
H -4.32 -1.38 1.90
C -3.67 -2.49 0.16
H -1.53 1.64 -0.39
C -2.23 -1.16 1.51
C -1.48 3.77 -0.11
H -0.79 4.60 -0.26
H -2.36 3.93 -0.73
O -0.31 -2.57 -1.09
C 2.13 -3.95 -1.56
N -1.15 -1.45 0.76
H -0.59 1.54 1.85
H -1.60 4.30 2.10
C 0.97 -1.92 -0.96
H 1.41 -4.67 -1.95
H 1.24 -4.52 0.35
H -2.66 -3.43 -1.50
C 1.81 -2.54 -2.07
C -2.58 -2.79 -0.63
H 2.91 3.15 1.04
H -2.63 2.95 1.56
H 1.50 4.00 -0.84
C 1.97 2.65 0.77
C -0.77 2.40 -0.21
H 2.12 1.58 0.91
H 1.06 3.02 2.70
C -3.50 -1.64 1.26
H 2.61 -1.81 0.39
C 2.03 -3.87 -0.02
H 1.28 -2.52 -3.02
C -1.34 -2.24 -0.28
C 0.83 3.16 1.64
C -0.50 2.49 1.31
H 0.13 2.49 -2.16
H 2.72 -1.94 -2.17
C 1.70 -2.40 0.30
H 2.95 -4.18 0.47
C 0.68 0.72 -1.19
H 2.50 2.64 -1.34
C 1.66 2.93 -0.70
H -2.05 -0.50 2.35
C 0.82 -0.47 -1.08
H 3.11 -4.28 -1.89